**Reaction enthalpies from bond strengths, calculated (gas phase, 298.15 K, bond dissociation enthalpies in kcal/mol, machine-learned potential, ±0.6 kcal/mol)**

CSc1ccc(N)cc1 + S → NS + CSc1ccccc1: ΔH 16.1 kcal/mol
  broken: N-C in CSc1ccc(N)cc1 104.3, S-H in S 90.9
  formed: N-S in NS 66.6, C-H in CSc1ccccc1 112.5

C=COCC(=C)Oc1ccccc1 + [H][H] → C=C(CO)Oc1ccccc1 + C=C: ΔH -11.9 kcal/mol
  broken: O-C in C=COCC(=C)Oc1ccccc1 101.4, H-H in [H][H] 104.1
  formed: O-H in C=C(CO)Oc1ccccc1 106.9, C-H in C=C 110.5

OCc1nc2ccc(-c3ccccc3)cc2[nH]1 + F → Fc1ccccc1 + OCc1nc2ccccc2[nH]1: ΔH 14.9 kcal/mol
  broken: C-C in OCc1nc2ccc(-c3ccccc3)cc2[nH]1 118.3, F-H in F 136.3
  formed: C-F in Fc1ccccc1 126.6, C-H in OCc1nc2ccccc2[nH]1 113.1